# Computed effects of one substituent (gas phase, 298.15 K, ±0.5 kcal/mol)

## Bond dissociation enthalpy

substituent	molecule	product	bond dissociation enthalpy (kcal/mol)
methylsulfinyl	CS(=O)CSCB(O)O	CS(=O)CS[CH]B(O)O + [H]	92.6
H	CSCB(O)O	CS[CH]B(O)O + [H]	87.5
phenoxy	OB(O)CSCOc1ccccc1	OB(O)[CH]SCOc1ccccc1 + [H]	86.8
hydroxy	OCSCB(O)O	OCS[CH]B(O)O + [H]	87.5
4-nitrophenyl	O=[N+]([O-])c1ccc(CSCB(O)O)cc1	O=[N+]([O-])c1ccc(CS[CH]B(O)O)cc1 + [H]	89.0
2-oxopropyl	CC(=O)CCSCB(O)O	CC(=O)CCS[CH]B(O)O + [H]	88.7

## Imine formation with methylamine with CN

substituent	molecule	product	reaction enthalpy (kcal/mol)
cyano	Cc1ccc(CC(=O)CC#N)cc1	CN=C(CC#N)Cc1ccc(C)cc1 + O	-1.4
methoxymethyl	COCCC(=O)Cc1ccc(C)cc1	CN=C(CCOC)Cc1ccc(C)cc1 + O	-0.4
H	CC(=O)Cc1ccc(C)cc1	CN=C(C)Cc1ccc(C)cc1 + O	-0.7
difluoromethyl	Cc1ccc(CC(=O)CC(F)F)cc1	CN=C(Cc1ccc(C)cc1)CC(F)F + O	-1.0
2-hydroxyethyl	Cc1ccc(CC(=O)CCCO)cc1	CN=C(CCCO)Cc1ccc(C)cc1 + O	0.3
cyclobutyl	Cc1ccc(CC(=O)CC2CCC2)cc1	CN=C(Cc1ccc(C)cc1)CC1CCC1 + O	0.8
silyl	Cc1ccc(CC(=O)C[SiH3])cc1	CN=C(C[SiH3])Cc1ccc(C)cc1 + O	-0.7
carbamoyl	Cc1ccc(CC(=O)CC(N)=O)cc1	CN=C(CC(N)=O)Cc1ccc(C)cc1 + O	-1.1

## Proton affinity

substituent	molecule	product	proton affinity (kcal/mol)
dimethylamino	Cc1ncccc1N(C)C	Cc1[nH+]cccc1N(C)C	232.5
methylthio	CSc1cccnc1C	CSc1ccc[nH+]c1C	230.8
acetyl	CC(=O)c1cccnc1C	CC(=O)c1ccc[nH+]c1C	224.5
fluoro	Cc1ncccc1F	Cc1[nH+]cccc1F	220.5
bromo	Cc1ncccc1Br	Cc1[nH+]cccc1Br	221.8
carboxy	Cc1ncccc1C(=O)O	Cc1[nH+]cccc1C(=O)O	222.8
hydroxymethyl	Cc1ncccc1CO	Cc1[nH+]cccc1CO	229.4
vinyl	C=Cc1cccnc1C	C=Cc1ccc[nH+]c1C	228.5
mercapto	Cc1ncccc1S	Cc1[nH+]cccc1S	226.0
methyl	Cc1cccnc1C	Cc1ccc[nH+]c1C	229.3
chloro	Cc1ncccc1Cl	Cc1[nH+]cccc1Cl	221.3
tert-butyl	Cc1ncccc1C(C)(C)C	Cc1[nH+]cccc1C(C)(C)C	231.8
cyano	Cc1ncccc1C#N	Cc1[nH+]cccc1C#N	214.1
isopropyl	Cc1ncccc1C(C)C	Cc1[nH+]cccc1C(C)C	231.0
methoxycarbonyl	COC(=O)c1cccnc1C	COC(=O)c1ccc[nH+]c1C	225.4
trimethylsilyl	Cc1ncccc1[Si](C)(C)C	Cc1[nH+]cccc1[Si](C)(C)C	232.0